Computed reaction thermochemistry (isolated molecules, 298.15 K, ±3 kJ/mol)

| reaction | type | heat of reaction (kJ/mol) | ΔG (kJ/mol) |
| --- | --- | --- | --- |
| C=CCSC=CC(C)CCl -> C=CCSC=CC(=C)C + Cl | reverse of the addition of hydrogen chloride to the C=C bond | 35.8 | -8.8 |
| C=CCS(=O)C=CC(=C)C + O -> C=CCSC=CC(=C)C + OO | reverse of the oxidation of the sulfur atom with hydrogen peroxide | 209.7 | 203.9 |
| C=C(C)C=CSCC(Br)CBr -> C=CCSC=CC(=C)C + BrBr | reverse of the addition of bromine to the C=C bond | 119.1 | 68.0 |
| C=CCSC=CC(=C)CCl + Cl -> C=CCSC=CC(=C)C + ClCl | reverse of the chlorination of a saturated carbon | 108.1 | 104.8 |
| C=CCSC1C=C(C)CCC1 -> C=CCSC=CC(=C)C + C=C | reverse of the Diels-Alder reaction with ethylene | 168.9 | 109.9 |
| C=CCSC=CC(C)C -> C=CCSC=CC(=C)C + [H][H] | reverse of the hydrogenation of the C=C bond | 102.3 | 66.4 |
| C=C(C)C=CSCC(C)Br -> C=CCSC=CC(=C)C + Br | reverse of the addition of hydrogen bromide to the C=C bond | 81.9 | 34.8 |
| C=CCSCCC(=C)C -> C=CCSC=CC(=C)C + [H][H] | reverse of the hydrogenation of the C=C bond | 100.6 | 62.6 |